**Calculated reaction enthalpies from bond strengths (gas phase, 298.15 K, bond dissociation enthalpies in kcal/mol, machine-learned potential, ±0.5 kcal/mol)**

FC1CCCC1c1ccccc1 + methane, C -> fluoromethane, CF + phenylcyclopentane, c1ccc(C2CCCC2)cc1; broken F-C in FC1CCCC1c1ccccc1 112.1, C-H in methane, C 104.7; formed F-C in fluoromethane, CF 110.3, C-H in phenylcyclopentane, c1ccc(C2CCCC2)cc1 96.1; ΔH 216.8 - 206.4 = 10.4 kcal/mol

N#CC1CCCC1Br + hydrogen sulfide, S -> SC1CCCC1Br + hydrogen cyanide, C#N; broken C-C in N#CC1CCCC1Br 113.1, S-H in hydrogen sulfide, S 90.9; formed C-S in SC1CCCC1Br 68.9, C-H in hydrogen cyanide, C#N 126.3; ΔH 204.0 - 195.2 = 8.8 kcal/mol